Calculated binding of pairs of molecules (isolated molecules, best geometry found, against the relaxed molecules far apart, ±0.1 kcal/mol):

pair                                    interaction energy (kcal/mol)  closest contact
acetylene, C#C with fluoroform, FC(F)F  -2.1                           C···H 2.76 Å